Computed electron affinities of radicals (isolated molecules, 298.15 K, from a machine-learned potential, ±2 kJ/mol)

radical: anion, electron affinity (kJ/mol)
[C]#CC1CCCC(SC)O1: [C-]#CC1CCCC(SC)O1, 323